Distorted molecules: computed positions (Å), displacements from the relaxed shape (Å), forces (eV/Å, ±0.009) and work on the way back, half of force times distance (eV); atoms in the order of the SMILES, hydrogens last

# CSc1cccc(/C=C\N(C)C)c1

atom x y z dx dy dz Fx Fy Fz work
C1 -0.83 0.63 3.06 0.01 0.01 -0.04 2.03 -1.60 3.07 0.06
S2 0.37 2.01 2.91 0.07 0.02 0.01 -0.55 -0.75 0.74 0.02
C3 0.77 1.99 1.23 0.12 0.04 0.05 -4.36 -4.17 -1.24 0.38
C4 1.50 2.90 0.68 -0.04 -0.02 -0.02 4.62 4.96 1.47 0.16
C5 1.81 2.90 -0.66 -0.04 -0.07 -0.01 2.81 4.25 -0.67 0.20
C6 1.26 2.09 -1.53 -0.02 0.04 0.00 -2.01 -3.21 -0.12 0.04
C7 0.38 1.04 -1.06 -0.03 -0.03 0.01 1.53 1.85 -1.97 0.06
C8 -0.23 0.13 -1.99 -0.03 -0.01 0.04 -0.23 -0.31 -2.67 0.05
C9 -0.79 -1.09 -1.88 -0.03 -0.03 -0.06 2.25 1.75 5.34 0.22
N10 -0.78 -1.82 -0.65 0.02 -0.02 -0.02 -3.96 0.90 -2.53 0.02
C11 0.43 -2.00 -0.08 -0.06 0.11 -0.04 2.39 -6.02 2.80 0.46
C12 -1.65 -3.04 -0.71 -0.02 -0.05 0.02 1.76 1.99 -4.76 0.11
C13 0.13 1.10 0.24 0.04 0.06 -0.06 -2.40 -2.76 5.99 0.31
H14 -0.42 -0.38 2.79 -0.04 -0.05 -0.03 0.02 1.10 0.10 0.03
H15 -1.09 0.53 4.19 0.00 -0.06 0.03 0.50 0.52 -1.92 0.04
H16 -1.70 0.77 2.53 0.05 0.00 0.00 -1.99 0.66 -1.23 0.05
H17 2.03 3.67 1.39 0.05 0.04 0.00 -0.94 -1.23 -1.46 0.05
H18 2.52 3.73 -1.07 -0.01 0.01 -0.06 -1.29 -1.56 0.95 0.03
H19 1.48 2.12 -2.54 -0.04 0.02 0.05 0.48 0.19 -1.89 0.05
H20 -0.19 0.45 -3.06 0.04 -0.04 -0.01 -0.10 0.09 1.05 0.01
H21 -1.28 -1.50 -2.64 -0.03 0.04 0.03 -1.98 -1.86 -3.38 0.06
H22 0.33 -2.55 0.93 -0.01 -0.04 -0.03 -0.04 1.33 -1.13 0.01
H23 1.03 -2.81 -0.59 0.00 0.05 0.04 -0.30 0.34 -0.27 0.00
H24 1.15 -1.28 0.03 0.05 -0.06 0.00 0.84 2.63 0.19 0.06
H25 -1.15 -3.79 -1.45 0.05 -0.05 -0.05 -0.97 0.94 1.22 0.08
H26 -1.72 -3.42 0.21 0.03 0.02 -0.04 -0.40 -1.51 3.26 0.09
H27 -2.62 -2.69 -1.11 0.00 0.03 -0.01 0.47 -0.57 0.31 0.01
H28 -0.62 0.28 0.70 -0.01 -0.01 0.06 1.83 2.06 -1.25 0.06

Sum of the work: 2.72 eV. Energy above the relaxed shape: 2.72 eV

# C=C[C@H](OC(C)=O)S/C=C/OC

atom x y z dx dy dz Fx Fy Fz work
C1 -3.31 -2.34 0.70 0.06 0.01 -0.04 -4.82 1.14 2.69 0.19
C2 -2.79 -1.16 0.82 0.03 -0.02 0.04 2.05 1.79 -0.95 0.01
C3 -1.40 -0.89 0.21 0.07 -0.04 -0.02 -2.78 1.87 0.98 0.14
O4 -0.66 -0.10 1.13 0.06 0.01 -0.07 -0.79 -0.03 0.92 0.06
C5 0.59 -0.45 1.33 -0.01 -0.06 0.04 3.64 1.35 -1.43 0.09
C6 1.35 0.63 2.23 0.08 0.05 0.01 -2.29 -2.57 0.56 0.15
O7 1.20 -1.29 0.66 0.05 -0.01 -0.04 -1.13 0.60 1.48 0.06
S8 -1.64 0.11 -1.27 0.03 -0.05 0.01 -0.44 0.00 -0.34 0.01
C9 0.00 0.48 -1.66 -0.01 -0.03 -0.03 1.82 1.46 0.33 0.04
C10 0.53 1.72 -1.28 0.02 0.01 0.02 -0.83 -4.24 -1.84 0.05
O11 1.73 2.19 -1.48 -0.04 0.05 -0.02 2.74 -0.03 -0.24 0.05
C12 2.71 1.22 -1.99 0.03 0.02 0.02 -2.65 0.48 -0.60 0.04
H13 -4.35 -2.52 1.13 0.01 0.00 0.01 1.51 0.25 -0.77 0.00
H14 -2.85 -3.14 0.33 -0.01 0.05 0.03 2.10 -3.21 -1.68 0.12
H15 -3.32 -0.30 1.20 0.02 -0.01 -0.01 0.02 0.01 0.15 0.00
H16 -0.92 -1.78 0.04 0.00 -0.02 0.06 1.31 -2.04 -0.65 0.00
H17 0.63 0.77 3.10 -0.02 -0.02 0.02 1.23 0.24 -0.80 0.02
H18 2.27 0.12 2.51 0.04 -0.05 -0.01 -0.11 0.64 0.06 0.02
H19 1.46 1.55 1.66 0.03 0.04 -0.02 0.09 -0.05 -0.06 0.00
H20 0.62 -0.30 -2.10 0.02 -0.03 -0.02 -0.24 0.34 0.15 0.01
H21 -0.12 2.39 -0.87 0.00 -0.07 -0.03 -1.64 2.00 1.27 0.09
H22 3.68 1.63 -2.08 0.04 -0.06 -0.03 0.86 1.05 0.10 0.02
H23 2.33 0.94 -2.98 -0.04 0.03 0.04 0.38 -0.23 0.16 0.01
H24 2.73 0.39 -1.33 0.00 0.08 0.05 -0.01 -0.82 0.51 0.02

Sum of the work: 1.18 eV. Energy above the relaxed shape: 1.19 eV